Calculated electron affinities of radicals (gas phase, 298.15 K, from a machine-learned potential, ±0.5 kcal/mol)

radical: anion; electron affinity (kcal/mol)
[O]C(=O)c1cnnnc1: O=C([O-])c1cnnnc1; 104.3
[CH2]S(=O)(=O)NCC1CC1: [CH2-]S(=O)(=O)NCC1CC1; 49.9
CS(=O)(=O)[N]CC1CC1: CS(=O)(=O)[N-]CC1CC1; 68.4
[CH2]C(=O)OCCc1cccc(N(C)C)c1: [CH2-]C(=O)OCCc1cccc(N(C)C)c1; 45.4
O=C([CH]F)C=CCCc1ccccc1: O=C(C=CCCc1ccccc1)[CH-]F; 46.6
N#C[C]1CC(C2CC2)OC1=O: N#C[C-]1CC(C2CC2)OC1=O; 64.9
[CH2]S(=O)(=O)c1nccc(Cc2ccccc2)n1: [CH2-]S(=O)(=O)c1nccc(Cc2ccccc2)n1; 56.7
C[C](C#N)C(F)(F)F: C[C-](C#N)C(F)(F)F; 54.9